# Isomers of C8H8F2N2O3 (calculated, gas phase, 298.15 K, ±0.2 kcal/mol)

isomer: enthalpy above the lowest of these (kcal/mol)
O/N=C/Oc1c(NO)cccc1C(F)F: 0.8
O/N=C\Oc1c(NO)cccc1C(F)F: 0.0